Calculated tautomers (gas phase, 298.15 K, from a machine-learned potential, ±0.5 kcal/mol)

| tautomer A | tautomer B | ΔH (A to B) (kcal/mol) | ΔG (A to B) (kcal/mol) |
| --- | --- | --- | --- |
| CC(=O)NCSC(=O)CC1CO1 | C=C(O)NCSC(O)=CC1CO1 | 41.7 | 43.2 |
| CC(=O)NCSC(=O)CC1CO1 | CC(O)=NCSC(=O)CC1CO1 | 16.9 | 17.4 |
| CC(=O)NCSC(=O)CC1CO1 | CC(O)=NCSC(O)=CC1CO1 | 28.3 | 29.6 |
| CC(=O)NCSC(=O)CC1CO1 | C=C(O)NCSC(=O)CC1CO1 | 24.5 | 25.2 |